Geometry and vibrations (computed, gas phase, Å, at the energy minimum)

**COC(=O)[C@@H]1[C@@H]([C@@H](Br)C2CCC2)CSC[C@H]1F, C12H18BrFO2S**

35
COC(=O)[C@@H]1[C@@H]([C@@H](Br)C2CCC2)CSC[C@H]1F C12H18BrFO2S
C 0.1577 3.3142 2.4650
O -0.1313 2.8497 1.1399
C 0.6893 1.8976 0.6947
O 1.5877 1.4208 1.3446
C 0.3610 1.4763 -0.7214
C 0.1501 -0.0447 -0.7775
C -0.9059 -0.5138 0.2235
Br -2.6807 0.2330 -0.1848
C -1.0243 -2.0114 0.3321
C 0.2352 -2.7768 0.8122
C -0.7043 -3.7110 1.6047
C -1.7887 -2.6128 1.5296
C -0.1377 -0.5115 -2.2001
S 1.2208 -0.1635 -3.3341
C 1.2885 1.6163 -3.0711
C 1.5141 1.9229 -1.6107
F 1.6367 3.3065 -1.4717
H 0.0496 2.5030 3.1804
H -0.5647 4.0977 2.6599
H 1.1719 3.7010 2.5118
H -0.5445 1.9922 -1.0437
H 1.0826 -0.5134 -0.4452
H -0.6796 -0.1050 1.2081
H -1.4001 -2.4390 -0.5978
H 0.8317 -2.1543 1.4811
H 0.8853 -3.2121 0.0562
H -0.3792 -4.0370 2.5889
H -0.9839 -4.5816 1.0141
H -1.7377 -1.9452 2.3908
H -2.8210 -2.9122 1.3701
H -0.2624 -1.5928 -2.2302
H -1.0549 -0.0573 -2.5767
H 2.1211 1.9943 -3.6612
H 0.3690 2.0895 -3.4180
H 2.4485 1.4805 -1.2633

Vibrational wavenumbers, cm⁻¹: 25, 34, 48, 64, 81, 95, 114, 124, 154, 157, 165, 186, 211, 232, 246, 264, 312, 325, 358, 394, 409, 424, 462, 505, 584, 640, 672, 748, 759, 784, 792, 800, 819, 857, 876, 911, 939, 953, 960, 968, 995, 1025, 1048, 1052, 1059, 1088, 1097, 1131, 1151, 1168, 1178, 1185, 1202, 1208, 1212, 1220, 1238, 1252, 1255, 1261, 1263, 1273, 1279, 1285, 1292, 1319, 1360, 1364, 1376, 1386, 1409, 1420, 1470, 1478, 1480, 1483, 1491, 1497, 1506, 1517, 1783, 3032, 3052, 3054, 3057, 3059, 3066, 3070, 3072, 3076, 3087, 3090, 3116, 3120, 3126, 3128, 3139, 3149, 3184
Zero-point energy: 7.866 eV
Entropy at 298.15 K (vibrations below 60 cm^-1 counted as 60): 580.2 J/(mol K)
Rotational constants (GHz): 0.376, 0.260, 0.218

**COC(=O)[C@@H]1[C@@H]([C@H](Br)C2CCC2)CSC[C@H]1F, C12H18BrFO2S**

35
COC(=O)[C@@H]1[C@@H]([C@H](Br)C2CCC2)CSC[C@H]1F C12H18BrFO2S
C -1.0327 -2.1278 2.6057
O -0.8588 -0.7662 2.1947
C 0.2633 -0.5367 1.5082
O 1.0710 -1.3890 1.2318
C 0.4215 0.9227 1.1384
C 0.5354 1.1162 -0.3837
C -0.6804 0.6506 -1.1937
Br -2.3306 1.5539 -0.6093
C -0.9426 -0.8327 -1.2517
C 0.1558 -1.7196 -1.8888
C -0.9709 -2.5492 -2.5422
C -1.9206 -1.3498 -2.3289
C 0.8331 2.5750 -0.7283
S 2.3858 3.1807 -0.0455
C 1.9786 2.8636 1.6783
C 1.6730 1.3998 1.8720
F 1.4516 1.1803 3.2339
H -0.2009 -2.4385 3.2316
H -1.9635 -2.1462 3.1596
H -1.0890 -2.7790 1.7360
H -0.4351 1.4812 1.5178
H 1.3725 0.5029 -0.7352
H -0.5538 1.0140 -2.2141
H -1.2345 -1.2221 -0.2776
H 0.7145 -1.1586 -2.6405
H 0.8505 -2.2130 -1.2151
H -0.8174 -2.8981 -3.5600
H -1.2516 -3.3935 -1.9147
H -1.9203 -0.6859 -3.1947
H -2.9470 -1.5436 -2.0291
H 0.0188 3.2176 -0.3905
H 0.9197 2.6879 -1.8091
H 1.1301 3.4753 1.9876
H 2.8462 3.1393 2.2746
H 2.5282 0.7884 1.5826

Vibrational wavenumbers, cm⁻¹: 31, 55, 56, 82, 98, 106, 117, 128, 157, 163, 170, 187, 218, 234, 237, 278, 310, 328, 356, 398, 414, 426, 460, 490, 584, 640, 686, 746, 755, 766, 792, 798, 826, 857, 879, 914, 940, 953, 966, 976, 994, 1023, 1044, 1053, 1062, 1078, 1097, 1136, 1150, 1157, 1168, 1185, 1200, 1207, 1218, 1220, 1244, 1251, 1252, 1259, 1261, 1270, 1275, 1284, 1289, 1322, 1346, 1370, 1376, 1390, 1406, 1418, 1468, 1478, 1480, 1483, 1491, 1496, 1505, 1517, 1785, 3027, 3048, 3048, 3055, 3055, 3062, 3066, 3070, 3080, 3093, 3099, 3107, 3124, 3126, 3133, 3142, 3144, 3184
Zero-point energy: 7.870 eV
Entropy at 298.15 K (vibrations below 60 cm^-1 counted as 60): 573.7 J/(mol K)
Rotational constants (GHz): 0.390, 0.273, 0.226

**O=C(O)c1cccc2ccc(C3CC3)cc12, C14H12O2**

28
O=C(O)c1cccc2ccc(C3CC3)cc12 C14H12O2
O -0.5247 -2.1283 1.9373
C -1.1196 -1.1605 2.3477
O -1.9824 -1.2713 3.3844
C -1.0145 0.2303 1.8386
C -1.5489 1.2437 2.6080
C -1.4624 2.5900 2.2111
C -0.8479 2.9089 1.0301
C -0.2971 1.9016 0.2039
C 0.3232 2.2398 -1.0220
C 0.8546 1.2721 -1.8302
C 0.7951 -0.0910 -1.4571
C 1.3824 -1.1068 -2.3634
C 0.7680 -2.4807 -2.4779
C 2.0903 -2.3162 -1.8003
C 0.1970 -0.4390 -0.2652
C -0.3634 0.5350 0.5970
H -1.9476 -2.2009 3.6405
H -2.0369 0.9933 3.5368
H -1.8814 3.3613 2.8405
H -0.7734 3.9394 0.7078
H 0.3670 3.2820 -1.3100
H 1.3250 1.5434 -2.7661
H 1.7986 -0.7004 -3.2747
H 0.7476 -2.9362 -3.4559
H -0.0951 -2.6776 -1.8596
H 2.1190 -2.3992 -0.7239
H 2.9742 -2.6606 -2.3147
H 0.1535 -1.4721 0.0373

Vibrational wavenumbers, cm⁻¹: 27, 39, 86, 113, 117, 193, 226, 233, 319, 369, 373, 384, 418, 487, 497, 504, 547, 577, 597, 642, 670, 686, 728, 764, 772, 794, 814, 832, 851, 866, 878, 915, 939, 941, 951, 979, 996, 1019, 1052, 1079, 1087, 1101, 1132, 1146, 1168, 1177, 1200, 1209, 1230, 1240, 1256, 1298, 1355, 1378, 1397, 1407, 1430, 1476, 1480, 1496, 1516, 1553, 1620, 1640, 1672, 1782, 3144, 3147, 3169, 3172, 3177, 3188, 3204, 3228, 3232, 3239, 3245, 3779
Zero-point energy: 6.115 eV
Entropy at 298.15 K (vibrations below 60 cm^-1 counted as 60): 472.0 J/(mol K)
Rotational constants (GHz): 0.787, 0.437, 0.288

**COc1cc(CSc2c[nH]c(OC)n2)cc([Si](C)(C)C)c1, C15H22N2O2SSi**

43
COc1cc(CSc2c[nH]c(OC)n2)cc([Si](C)(C)C)c1 C15H22N2O2SSi
C 0.6485 3.6950 3.6617
O 0.7030 3.5571 2.2560
C 0.1484 2.4320 1.7261
C -0.4695 1.4378 2.4758
C -1.0191 0.3269 1.8304
C -1.6146 -0.7908 2.6258
S -0.3353 -1.9280 3.2776
C 0.4526 -2.3236 1.7766
C 1.6962 -1.9257 1.3861
N 1.8672 -2.4468 0.1167
C 0.7215 -3.1072 -0.1820
O 0.6168 -3.7012 -1.3718
C -0.6242 -4.3862 -1.5627
N -0.1621 -3.0715 0.7743
C -0.9390 0.2221 0.4470
C -0.3019 1.2070 -0.3210
Si -0.1089 1.0268 -2.1750
C -0.8221 2.5264 -3.0300
C 1.7140 0.8887 -2.5715
C -0.9826 -0.5220 -2.7461
C 0.2355 2.3106 0.3375
H 1.1311 4.6396 3.8886
H 1.1826 2.8836 4.1593
H -0.3830 3.7189 4.0171
H -0.5215 1.4978 3.5534
H -2.1373 -0.4314 3.5117
H -2.3055 -1.3759 2.0228
H 2.4378 -1.3222 1.8744
H 2.6734 -2.3761 -0.4761
H -0.5521 -4.8495 -2.5398
H -1.4519 -3.6811 -1.5317
H -0.7634 -5.1344 -0.7864
H -1.3597 -0.6552 -0.0284
H -0.6815 2.4671 -4.1105
H -1.8908 2.6148 -2.8315
H -0.3433 3.4424 -2.6808
H 2.2649 1.7564 -2.2060
H 1.8819 0.8111 -3.6469
H 2.1386 0.0017 -2.0982
H -0.5355 -1.4132 -2.3017
H -0.9051 -0.6198 -3.8303
H -2.0422 -0.5061 -2.4875
H 0.7381 3.1040 -0.2029

Vibrational wavenumbers, cm⁻¹: 12, 15, 41, 45, 57, 61, 90, 99, 111, 120, 151, 160, 166, 179, 180, 183, 192, 194, 205, 224, 245, 253, 258, 286, 304, 336, 343, 372, 398, 461, 480, 482, 516, 520, 562, 576, 617, 640, 657, 677, 697, 701, 706, 723, 728, 737, 755, 768, 773, 831, 862, 863, 869, 882, 887, 910, 924, 966, 976, 1010, 1019, 1078, 1095, 1100, 1146, 1165, 1183, 1191, 1201, 1208, 1222, 1222, 1248, 1257, 1281, 1283, 1288, 1293, 1322, 1354, 1371, 1446, 1456, 1458, 1459, 1468, 1469, 1470, 1473, 1476, 1478, 1493, 1498, 1502, 1506, 1514, 1519, 1566, 1624, 1631, 1638, 3020, 3024, 3025, 3026, 3059, 3065, 3088, 3106, 3107, 3108, 3111, 3112, 3113, 3126, 3139, 3156, 3165, 3173, 3178, 3200, 3290, 3675
Zero-point energy: 9.471 eV
Entropy at 298.15 K (vibrations below 60 cm^-1 counted as 60): 689.2 J/(mol K)
Rotational constants (GHz): 0.293, 0.235, 0.153

**O=C(C[C@@H]1CCSC1)[C@@H]1Cc2[nH]nnc2S1, C10H13N3OS2**

29
O=C(C[C@@H]1CCSC1)[C@@H]1Cc2[nH]nnc2S1 C10H13N3OS2
O 0.4019 0.3047 3.0026
C -0.1326 -0.1232 2.0036
C -0.5700 0.7895 0.8781
C 0.4232 1.9134 0.5881
C -0.0082 2.6857 -0.6585
C 0.2310 1.7757 -1.8648
S 1.7261 0.7971 -1.4757
C 1.8183 1.3980 0.2445
C -0.3455 -1.6226 1.8412
C 0.5149 -2.1764 0.6660
C -0.4355 -2.2481 -0.4719
N -0.4009 -2.3590 -1.8103
N -1.6503 -2.3635 -2.3247
N -2.4944 -2.2592 -1.3246
C -1.7674 -2.1887 -0.1875
S -2.1305 -1.9846 1.5139
H -1.5295 1.2211 1.1732
H -0.7595 0.2027 -0.0192
H 0.4865 2.5676 1.4576
H -1.0529 2.9948 -0.6074
H 0.6053 3.5825 -0.7540
H 0.4036 2.3415 -2.7762
H -0.6032 1.0963 -2.0323
H 2.1511 0.5920 0.8956
H 2.5468 2.2042 0.3047
H -0.0780 -2.0904 2.7848
H 0.9012 -3.1641 0.9207
H 1.3633 -1.5201 0.4685
H 0.3853 -2.3668 -2.4360

Vibrational wavenumbers, cm⁻¹: 32, 39, 54, 70, 115, 130, 179, 202, 222, 240, 256, 322, 346, 382, 391, 480, 506, 542, 570, 576, 611, 645, 678, 701, 707, 712, 730, 810, 830, 851, 867, 912, 924, 944, 975, 991, 1013, 1019, 1049, 1054, 1078, 1122, 1124, 1139, 1172, 1182, 1192, 1224, 1226, 1240, 1276, 1280, 1291, 1309, 1314, 1321, 1348, 1360, 1379, 1413, 1463, 1481, 1488, 1504, 1508, 1514, 1613, 1762, 3049, 3050, 3052, 3066, 3068, 3084, 3096, 3100, 3119, 3122, 3124, 3130, 3661
Zero-point energy: 6.244 eV
Entropy at 298.15 K (vibrations below 60 cm^-1 counted as 60): 506.1 J/(mol K)
Rotational constants (GHz): 0.613, 0.403, 0.302

**C(=C/[C@@H]1CCCSC1)/c1cccc(Cc2cc[nH]c2)c1, C18H21NS**

41
C(=C/[C@@H]1CCCSC1)/c1cccc(Cc2cc[nH]c2)c1 C18H21NS
C -1.7692 -1.5279 -1.7375
C -0.4637 -1.7220 -1.9756
C 0.7273 -1.0592 -1.3455
C 1.5743 -0.4080 -2.4443
C 2.8302 0.2762 -1.9174
C 3.7796 -0.7079 -1.2530
S 3.0436 -1.4961 0.1958
C 1.5303 -2.1150 -0.5796
C -2.3941 -0.6298 -0.7537
C -3.5839 0.0275 -1.0935
C -4.1858 0.8984 -0.1986
C -3.6144 1.1257 1.0522
C -2.4445 0.4695 1.4184
C -1.7775 0.7128 2.7549
C -0.3611 1.1661 2.5785
C 0.0802 2.4778 2.2422
C 1.4392 2.4200 2.0462
N 1.8384 1.1308 2.2588
C 0.7527 0.3600 2.5702
C -1.8572 -0.4134 0.5132
H -2.4663 -2.0645 -2.3722
H -0.2142 -2.4275 -2.7642
H 0.4150 -0.2811 -0.6474
H 1.8599 -1.1754 -3.1728
H 0.9545 0.3151 -2.9763
H 3.3505 0.7629 -2.7455
H 2.5532 1.0531 -1.2010
H 4.0855 -1.4814 -1.9602
H 4.6797 -0.2118 -0.8918
H 0.9331 -2.5357 0.2300
H 1.7963 -2.9353 -1.2510
H -4.0227 -0.1380 -2.0688
H -5.0986 1.4079 -0.4744
H -4.0819 1.8141 1.7443
H -2.3498 1.4546 3.3130
H -1.7940 -0.2088 3.3404
H -0.5336 3.3586 2.1562
H 2.1466 3.1872 1.7870
H 2.7460 0.7554 2.0555
H 0.8566 -0.6948 2.7572
H -0.9604 -0.9399 0.8101

Vibrational wavenumbers, cm⁻¹: 22, 24, 32, 46, 57, 73, 116, 128, 183, 196, 207, 243, 291, 302, 320, 349, 353, 376, 398, 434, 470, 488, 496, 517, 560, 591, 636, 650, 674, 688, 705, 710, 731, 744, 750, 786, 797, 807, 826, 841, 854, 880, 898, 907, 926, 936, 943, 956, 975, 977, 990, 1002, 1017, 1059, 1072, 1081, 1082, 1089, 1106, 1107, 1124, 1161, 1168, 1171, 1187, 1201, 1227, 1250, 1261, 1274, 1285, 1295, 1300, 1317, 1321, 1327, 1345, 1358, 1368, 1383, 1394, 1428, 1444, 1464, 1470, 1471, 1479, 1484, 1487, 1495, 1520, 1526, 1610, 1629, 1654, 1691, 3006, 3027, 3028, 3037, 3038, 3069, 3074, 3081, 3087, 3094, 3103, 3118, 3149, 3170, 3177, 3187, 3197, 3241, 3254, 3269, 3676
Zero-point energy: 9.492 eV
Entropy at 298.15 K (vibrations below 60 cm^-1 counted as 60): 575.1 J/(mol K)
Rotational constants (GHz): 0.412, 0.260, 0.184